# Computed weakest bonds of unstable molecules (isolated molecules, 298.15 K, machine-learned potential, ±2 kJ/mol)

molecule: weakest bond; bond dissociation enthalpy (kJ/mol)
OOCCS: O-O; 185.8
CCCNC(=O)CO[N+](=O)[O-]: N-O; 163.3
O=C(OO)c1ccccc1 (peroxycarboxybenzene): O-O; 189.8